Geometry (computed, gas phase, Å, at the energy minimum):

31
C12H12N4O3
O -0.947 -1.025 1.132
C -1.213 -1.098 -0.173
H 0.807 -2.157 1.086
N 1.927 -0.721 -0.838
C 2.123 0.297 1.343
N 1.882 1.230 2.260
H 2.772 -0.521 1.635
N -2.502 -1.011 -0.572
H 0.082 -1.828 2.673
C 1.019 -1.356 -1.475
H 0.004 3.277 0.376
H -0.668 -3.029 1.584
C -0.439 -1.238 -1.317
H 1.826 3.697 3.339
H 0.367 2.852 3.829
C -0.125 -2.086 1.641
C 1.588 0.313 0.055
C 0.589 2.405 0.632
H -3.301 -0.897 0.027
C -1.406 -1.237 -2.354
O -2.294 -1.304 -4.555
H -3.047 -1.188 -3.958
H 0.272 4.128 2.605
N -2.644 -1.078 -1.902
O -0.090 -1.497 -4.298
C 0.821 1.416 -0.311
C 1.116 2.274 1.916
C -1.180 -1.358 -3.813
H 0.433 1.499 -1.317
C 0.876 3.304 2.978
H 1.353 -2.062 -2.228
SMILES: COc1[nH]nc(C(=O)O)c1/C=N\c1ccc(C)nc1

33
C11H10BrN5O5S
C -0.725 -0.562 1.523
H -2.358 2.564 -0.512
C -0.337 2.982 -0.831
C 0.983 3.304 -2.453
O -1.248 2.111 2.348
N -0.349 3.287 -2.087
C -1.505 2.870 0.096
C -0.554 -1.615 0.675
H -0.660 -0.463 2.592
H 1.744 -2.675 1.767
S -0.666 -1.926 -2.124
N 0.289 -3.648 -0.272
O 3.817 3.061 -2.144
C -0.783 -1.063 -0.623
C -1.252 1.820 1.177
H 0.562 -4.607 -0.101
N 3.120 2.849 -1.160
O 3.511 2.526 -0.051
H 0.460 -2.769 2.985
H -0.135 -4.207 -2.203
C 0.828 -3.188 2.050
C -0.219 -3.043 0.960
Br -2.379 -4.354 -1.123
H -1.608 3.961 1.665
H 1.050 -4.241 2.225
C -0.525 -3.573 -1.416
H -1.137 -3.558 1.269
C 1.715 2.996 -1.358
N -1.068 0.221 -0.587
O -1.759 4.098 0.719
O 0.897 2.790 -0.304
N -1.033 0.524 0.744
H 1.323 3.525 -3.447
SMILES: C[C@@H]1N[C@@H](Br)Sc2nn(C(=O)[C@@H](O)c3ncc([N+](=O)[O-])o3)cc21

33
C11H10BrN5O5S
O 0.980 -3.094 -1.146
H 2.407 2.023 2.934
O -1.487 -4.021 -0.996
H 2.631 -1.109 -0.492
C 1.810 -0.609 -0.009
H -2.893 0.349 -3.465
O -5.676 -0.272 -0.435
N -5.053 0.078 -1.423
C -2.842 -0.299 -2.611
N 2.310 2.502 2.045
N 0.566 -1.182 0.006
N -1.759 -1.106 -2.325
H -1.597 -2.704 0.564
H 2.817 2.288 0.067
C -2.088 -1.716 -1.230
H 0.832 3.711 2.819
C 1.006 3.069 1.963
S -0.413 1.910 1.968
C 0.190 -2.377 -0.585
H 4.043 0.417 2.141
H 4.461 0.464 0.429
O -3.304 -1.393 -0.744
C 4.094 1.061 1.262
N -0.358 -0.408 0.648
C -3.761 -0.491 -1.637
H -0.685 -4.244 -1.488
O -5.422 0.882 -2.270
H 4.801 1.865 1.452
Br 0.914 4.269 0.416
C 1.706 0.581 0.650
C 2.728 1.640 0.940
C 0.329 0.648 1.033
C -1.289 -2.736 -0.482
SMILES: C[C@@H]1N[C@@H](Br)Sc2nn(C(=O)[C@H](O)c3ncc([N+](=O)[O-])o3)cc21

32
C12H20
H 1.425 0.804 3.474
H 0.482 3.679 1.355
C -2.377 -0.879 0.041
H -0.496 0.845 0.046
H 0.605 -1.403 -1.706
C -1.401 -1.647 -0.843
H 1.559 -0.229 2.038
C 2.139 1.814 0.249
C -0.118 -0.891 -1.074
H -1.948 -0.679 1.024
C 1.530 2.491 -0.935
H -2.958 -2.523 -2.073
H -0.358 -3.554 -0.786
H 3.221 1.750 0.256
C -1.061 -2.983 -0.176
H 2.186 2.939 -1.665
C 1.486 0.983 -0.848
C 1.885 0.708 2.492
H 2.167 0.442 -1.492
H 0.290 2.844 2.994
H 0.591 3.005 -0.789
H -3.286 -1.465 0.182
H -1.375 -2.470 -2.854
H -0.608 -2.822 0.802
C 1.530 1.864 1.604
C -2.055 -1.923 -2.200
H 2.967 0.642 2.621
C 0.202 0.310 -0.588
C 0.723 2.848 2.003
H -1.962 -3.585 -0.046
H -2.327 -0.991 -2.695
H -2.656 0.073 -0.411
SMILES: C=C(C)[C@@H]1C[C@@H]1/C=C/C(C)(C)C

32
C12H20
C 0.145 -1.507 1.925
H -0.938 -1.535 1.885
H 0.514 0.103 -3.867
H 1.150 1.141 -0.987
H -2.512 0.375 -1.676
C 0.858 -2.416 0.978
H 0.259 -3.074 0.367
C -0.592 1.158 -2.324
H -0.974 -1.020 -0.604
H 2.057 -2.734 3.447
H -2.435 0.816 -3.382
C 0.789 -0.939 0.671
C -0.946 2.613 -1.999
C -0.063 -0.457 -0.429
H 0.585 0.379 4.782
H -0.278 1.584 -4.428
C -1.874 0.370 -2.560
H -1.569 2.669 -1.106
H -1.490 3.067 -2.829
C 0.262 1.128 -3.596
H 1.702 -0.383 0.840
C 0.702 -1.125 3.247
C 0.118 0.127 3.833
H -0.955 0.007 3.996
H -1.659 -0.667 -2.823
H 1.192 1.680 -3.452
H 0.243 0.964 3.144
C 0.226 0.602 -1.188
H 1.817 -2.815 1.273
H -0.045 3.201 -1.822
H 2.056 -1.494 4.816
C 1.657 -1.822 3.866
SMILES: C=C(C)[C@@H]1C[C@H]1/C=C/C(C)(C)C

32
C12H20
H 0.923 0.699 -2.897
H -1.403 2.660 -1.682
C 1.072 -1.260 2.571
C 0.694 0.360 0.544
C 2.013 -1.469 3.721
H 2.950 -1.907 3.372
H -1.250 -1.616 -2.179
H 0.880 1.481 2.452
C -1.131 0.549 -2.099
C -0.141 -1.816 2.536
H -2.561 0.680 -3.723
H -0.363 0.254 0.728
H -1.108 1.656 -3.967
H -2.865 1.687 -1.480
H 2.538 -0.713 1.067
C -1.784 1.701 -1.329
C -1.691 -0.792 -1.617
H 1.584 -2.126 4.475
C 1.128 0.512 -0.856
C -1.480 0.707 -3.580
H -0.491 -2.435 3.351
H 2.263 -0.514 4.187
C 0.380 0.589 -1.964
C 1.597 -0.382 1.493
H 2.205 0.571 -0.985
H -0.806 -1.677 1.695
H -1.038 -0.098 -4.170
H -2.773 -0.820 -1.760
H -1.486 -0.964 -0.561
H -1.591 1.640 -0.260
H 2.278 1.733 1.300
C 1.455 1.109 1.616
SMILES: C=C(C)[C@@H]1C[C@H]1/C=C\C(C)(C)C